**Calculated bonds broken and formed (gas phase, 298.15 K, bond dissociation enthalpies in kJ/mol, ±2 kJ/mol)**

NCc1cccc(C(=O)CO)c1 + OO -> O=C(O)CO + NCc1cccc(O)c1: ΔH -297 kJ/mol
  broken: C-C in NCc1cccc(C(=O)CO)c1 424, O-O in OO 210
  formed: C-O in O=C(O)CO 463, C-O in NCc1cccc(O)c1 468

Oc1ccnc(Cl)c1 + N -> Nc1cc(O)ccn1 + Cl: ΔH -34 kJ/mol
  broken: C-Cl in Oc1ccnc(Cl)c1 388, N-H in N 449
  formed: C-N in Nc1cc(O)ccn1 440, Cl-H in Cl 431